Calculated conformers of CSc1c[nH]c(Cc2ccccc2)n1 (gas phase, atoms numbered as in the SMILES, hydrogens last, ±0.1 kcal/mol)

conformer: shape | ΔE (kcal/mol)
1: C1-S2-C3-C4 -130°; N5-C6-C7-C8 -28°; C6-C7-C8-C9 -75° | 0.00
2: C1-S2-C3-C4 130°; N5-C6-C7-C8 6°; C6-C7-C8-C9 87° | 0.04
3: C1-S2-C3-C4 -128°; N5-C6-C7-C8 -32°; C6-C7-C8-C9 117° | 0.10
4: C1-S2-C3-C4 132°; N5-C6-C7-C8 -33°; C6-C7-C8-C9 111° | 0.11
5: C1-S2-C3-C4 -134°; N5-C6-C7-C8 23°; C6-C7-C8-C9 68° | 0.12